Computed reaction enthalpies from bond strengths (isolated molecules, 298.15 K, bond dissociation enthalpies in kJ/mol, ±2 kJ/mol)

NC(=O)C1CCCOC1 + S -> NC(=O)C1CCC(S)OC1 + [H][H]: ΔH 45.6 kJ/mol
  broken: C-H in NC(=O)C1CCCOC1 405.5, S-H in S 380.5
  formed: C-S in NC(=O)C1CCC(S)OC1 305.0, H-H in [H][H] 435.4

COCCC=NO + [H][H] -> O + COCCC=N: ΔH -177.9 kJ/mol
  broken: O-N in COCCC=NO 257.3, H-H in [H][H] 435.4
  formed: O-H in O 496.4, N-H in COCCC=N 374.2